Distorted molecules: calculated positions (Å) and forces (eV/Å, ±0.009); atoms in the order of the SMILES, hydrogens last

**FCCSSCBr**

Energy above the relaxed shape: 1.046 eV

atom  x (Å)   y (Å)   z (Å)   Fx (eV/Å)  Fy (eV/Å)  Fz (eV/Å)
F1    -0.795  -2.562  1.466   -0.175     -0.643     1.950
C2    0.145   -2.026  0.688   -4.835     1.013      -6.580
C3    0.570   -0.682  0.991   1.109      0.917      1.782
S4    -0.701  0.593   1.246   -0.001     -0.204     -0.108
S5    -1.450  0.887   -0.617  -0.034     -0.040     -0.015
C6    -0.432  2.207   -1.263  0.024      -0.023     0.017
Br7   1.345   1.665   -1.867  -0.004     0.002      0.008
H8    0.849   -2.696  0.324   1.698      -1.324     0.291
H9    -0.550  -1.879  -0.410  1.981      -0.297     2.348
H10   1.025   -0.806  1.975   0.303      0.803      0.335
H11   1.322   -0.307  0.301   -0.059     -0.219     -0.040
H12   -0.939  2.609   -2.136  -0.011     -0.005     0.002
H13   -0.274  2.972   -0.513  0.004      0.020      0.010

**COC(=O)[C@H]1COC(=O)[C@@H]1B(O)O**

Energy above the relaxed shape: 0.488 eV

atom  x (Å)   y (Å)   z (Å)   Fx (eV/Å)  Fy (eV/Å)  Fz (eV/Å)
C1    -2.622  0.459   2.365   0.126      0.655      -0.677
O2    -1.311  0.701   1.828   0.822      -1.019     -1.050
C3    -0.851  -0.296  0.971   -1.017     1.320      1.043
O4    -1.516  -1.269  0.725   0.607      0.144      -0.126
C5    0.547   0.037   0.445   -2.034     -0.194     -1.108
C6    1.542   -0.869  1.056   3.615      2.502      1.226
O7    2.621   -0.997  0.050   -0.840     -0.354     1.264
C8    2.080   -0.810  -1.158  -0.632     0.539      1.435
O9    2.722   -0.912  -2.136  1.427      -0.379     -2.439
C10   0.666   -0.366  -1.056  -0.239     1.171      0.814
B11   0.241   0.728   -2.131  0.259      -0.374     -0.493
O12   -0.817  1.531   -1.804  0.717      -0.709     0.129
O13   0.885   0.783   -3.345  -2.860     1.938      0.905
H14   -3.355  0.420   1.545   0.223      -0.011     0.379
H15   -2.615  -0.464  2.904   -0.171     -0.489     0.347
H16   -2.804  1.313   3.016   -0.092     -0.226     -0.079
H17   0.713   1.097   0.593   0.279      0.016      0.138
H18   1.175   -1.805  1.297   -0.736     -1.918     0.305
H19   2.060   -0.399  1.965   -0.823     -0.844     -1.217
H20   0.047   -1.229  -1.194  -0.517     -0.691     -0.213
H21   -1.014  2.111   -2.524  -0.293     0.602      -0.551
H22   1.644   0.263   -3.341  2.181      -1.680     -0.027

**CP(C)/C=C\[C@H](O)C#N**

Energy above the relaxed shape: 1.617 eV

atom  x (Å)   y (Å)   z (Å)   Fx (eV/Å)  Fy (eV/Å)  Fz (eV/Å)
C1    2.025   0.217   -1.580  -0.052     -0.903     -0.683
P2    0.404   0.471   -0.766  0.578      -0.648     -0.965
C3    1.041   1.858   0.097   -6.144     0.774      3.912
C4    0.489   -0.852  0.483   0.111      0.156      0.127
C5    -0.579  -1.501  0.953   -0.015     0.000      -0.013
C6    -2.011  -1.244  0.508   -0.063     0.032      0.029
O7    -2.223  -1.320  -0.879  0.037      -0.001     -0.014
C8    -2.449  0.067   1.047   0.030      -0.051     -0.017
N9    -2.744  1.104   1.465   -0.027     0.034      0.020
H10   2.837   0.170   -0.852  -0.075     0.003      0.035
H11   2.212   1.043   -2.266  -0.059     -0.001     0.041
H12   2.006   -0.707  -2.156  0.219      -0.041     -0.127
H13   1.680   1.751   0.895   2.228      -0.310     1.151
H14   -0.062  2.115   0.945   2.668      -0.706     -2.127
H15   0.941   2.787   -0.345  0.595      1.656      -1.317
H16   1.466   -1.118  0.879   -0.013     0.002      -0.009
H17   -0.457  -2.255  1.722   0.007      -0.007     -0.032
H18   -2.657  -2.002  0.947   0.020      0.016      -0.012
H19   -1.664  -0.647  -1.294  -0.045     -0.003     0.001

**C[C@H](CN)[C@@H]1CO1**

Energy above the relaxed shape: 0.319 eV

atom  x (Å)   y (Å)   z (Å)   Fx (eV/Å)  Fy (eV/Å)  Fz (eV/Å)
C1    -0.754  1.491   0.791   -0.785     1.846      -1.372
C2    0.074   0.486   0.087   2.472      -1.476     -0.464
C3    0.081   0.621   -1.464  0.702      1.639      1.198
N4    0.970   -0.218  -2.230  -3.423     -1.961     -0.230
C5    -0.347  -0.905  0.442   -0.326     -0.541     0.936
C6    0.136   -1.637  1.633   -0.043     0.455      -0.071
O7    0.538   -2.024  0.319   0.383      0.321      -0.131
H8    -0.748  1.393   1.851   0.139      -0.082     0.791
H9    -1.799  1.439   0.449   0.159      -0.056     0.158
H10   -0.406  2.519   0.496   -0.287     -0.846     0.493
H11   1.138   0.567   0.441   -0.675     0.073      -0.309
H12   -0.938  0.548   -1.754  -0.942     -0.469     -0.713
H13   0.346   1.664   -1.667  0.019      -0.015     -0.084
H14   0.718   -1.209  -1.996  0.799      1.198      -0.436
H15   1.877   -0.049  -1.961  2.467      0.198      0.749
H16   -1.344  -1.147  0.128   -0.544     -0.149     -0.205
H17   -0.493  -2.358  2.144   -0.017     0.115      -0.067
H18   0.899   -1.150  2.247   -0.096     -0.250     -0.246

**C[Si](C)(C)/C=C\C=N\C1CC1**

Energy above the relaxed shape: 0.527 eV

atom  x (Å)   y (Å)   z (Å)   Fx (eV/Å)  Fy (eV/Å)  Fz (eV/Å)
C1    0.225   0.582   -2.544  -2.321     -1.705     -1.811
Si2   1.381   -0.624  -1.704  -0.115     -0.156     -0.072
C3    2.285   -1.607  -3.007  0.021      -0.012     0.002
C4    2.620   0.303   -0.654  -0.044     0.049      0.012
C5    0.428   -1.861  -0.665  0.039      0.002      -0.028
C6    -0.407  -1.631  0.365   -0.017     0.015      0.022
C7    -0.731  -0.309  0.879   -0.014     0.000      0.011
N8    -1.553  -0.166  1.848   0.005      0.005      -0.008
C9    -1.818  1.157   2.284   -0.003     -0.014     0.013
C10   -2.081  1.334   3.755   0.005      -0.016     0.019
C11   -3.213  1.430   2.779   -0.002     0.010      -0.009
H12   0.783   1.238   -3.214  -0.115     -0.056     -0.144
H13   -0.670  -0.053  -3.257  2.690      1.932      2.137
H14   -0.308  1.211   -1.831  -0.153     -0.079     -0.102
H15   2.961   -2.334  -2.555  -0.004     0.010      0.001
H16   1.586   -2.151  -3.643  -0.006     0.005      0.009
H17   2.879   -0.954  -3.648  0.004      0.003      -0.003
H18   2.135   0.877   0.137   0.015      -0.006     -0.015
H19   3.197   0.997   -1.266  0.016      0.011      0.000
H20   3.317   -0.388  -0.179  -0.003     -0.010     -0.008
H21   0.564   -2.908  -0.929  0.000      0.004      -0.002
H22   -0.903  -2.446  0.882   -0.005     -0.007     0.003
H23   -0.252  0.557   0.411   0.004      -0.002     -0.006
H24   -1.303  1.962   1.767   0.005      0.010      -0.010
H25   -2.016  0.440   4.355   0.002      0.016      -0.012
H26   -1.722  2.241   4.216   0.001      0.003      0.005
H27   -3.632  2.401   2.569   0.005      0.003      0.003
H28   -3.899  0.600   2.731   -0.005     -0.015     -0.005

**C(=C/c1cccc([C@H]2CO2)c1)/c1ccccc1**

Energy above the relaxed shape: 2.377 eV

atom  x (Å)   y (Å)   z (Å)   Fx (eV/Å)  Fy (eV/Å)  Fz (eV/Å)
C1    -0.999  2.518   0.439   0.040      0.597      1.086
C2    -0.365  2.004   1.494   -0.043     -2.112     1.141
C3    0.120   0.513   1.681   -2.309     5.659      3.671
C4    0.100   0.005   2.989   0.646      -0.332     -1.569
C5    0.721   -1.271  3.103   -2.985     1.273      6.639
C6    1.234   -1.973  2.136   0.337      1.340      -4.744
C7    1.227   -1.298  0.848   2.406      -4.740     1.152
C8    1.927   -2.077  -0.233  -0.430     0.607      -1.190
C9    3.251   -2.729  -0.067  -0.231     0.703      -6.399
O10   2.075   -3.511  -0.188  -0.032     0.223      1.045
C11   0.755   -0.056  0.678   0.716      -2.448     -0.784
C12   -1.423  1.826   -0.741  -0.365     -1.744     0.129
C13   -2.041  0.553   -0.759  0.065      0.205      -0.625
C14   -2.398  -0.021  -2.032  -0.935     -2.891     4.527
C15   -2.199  0.590   -3.201  1.571      4.113      2.191
C16   -1.661  1.905   -3.146  1.047      -0.555     -0.292
C17   -1.187  2.456   -1.922  -1.123     0.610      -3.670
H18   -1.259  3.579   0.445   0.152      -0.207     0.187
H19   -0.295  2.605   2.401   0.322      0.012      -0.294
H20   -0.329  0.632   3.791   0.335      -0.893     -0.354
H21   0.618   -1.778  4.125   0.383      0.854      -1.326
H22   1.581   -2.950  2.245   0.558      -1.265     0.042
H23   1.580   -1.764  -1.233  0.667      -0.062     0.341
H24   3.968   -2.737  -1.067  -1.798     -0.106     2.698
H25   3.748   -2.642  0.804   1.344      -0.127     3.017
H26   0.812   0.360   -0.242  0.123      1.417      -2.625
H27   -2.214  0.040   0.217   0.029      0.336      -1.170
H28   -2.866  -1.058  -1.930  0.683      1.508      -0.541
H29   -2.431  0.183   -4.072  -1.052     -1.719     -3.608
H30   -1.448  2.387   -4.119  -0.202     -0.016     0.874
H31   -0.763  3.455   -2.011  0.079      -0.242     0.450

**CCCN(C)C(=O)Cc1ccccc1**

Energy above the relaxed shape: 1.948 eV

atom  x (Å)   y (Å)   z (Å)   Fx (eV/Å)  Fy (eV/Å)  Fz (eV/Å)
C1    -2.597  1.152   0.309   -0.012     -0.007     -0.013
C2    -1.431  0.440   0.976   -0.031     0.020      -0.007
C3    -0.223  1.363   1.095   -0.004     0.393      -1.274
N4    0.937   0.733   1.700   -2.178     1.133      -2.015
C5    0.538   0.440   2.988   8.440      -3.417     2.461
C6    1.974   0.191   1.006   0.324      -0.354     0.533
O7    2.818   -0.507  1.553   -0.149     0.042      -0.013
C8    2.060   0.461   -0.489  -0.059     0.104      0.052
C9    1.084   -0.393  -1.264  -0.019     0.005      0.014
C10   1.022   -1.768  -1.029  0.008      0.011      0.004
C11   0.110   -2.559  -1.716  -0.017     -0.017     -0.010
C12   -0.752  -1.989  -2.648  0.005      0.002      0.005
C13   -0.690  -0.623  -2.894  0.024      0.009      0.017
C14   0.224   0.169   -2.204  0.006      -0.021     -0.005
H15   -3.464  0.498   0.226   0.019      0.011      0.006
H16   -2.897  2.035   0.875   0.003      0.003      0.005
H17   -2.327  1.475   -0.697  -0.004     -0.001     -0.004
H18   -1.723  0.094   1.970   -0.021     0.010      -0.053
H19   -1.148  -0.442  0.399   0.010      -0.012     -0.013
H20   0.042   1.733   0.108   -0.129     0.082      -0.088
H21   -0.488  2.233   1.701   0.027      0.006      -0.018
H22   0.351   -0.564  3.265   -1.172     -0.902     -0.162
H23   1.834   0.348   3.535   -3.185     0.147      -0.936
H24   0.258   1.174   3.610   -1.894     2.736      1.501
H25   1.901   1.513   -0.718  0.005      0.004      -0.014
H26   3.082   0.207   -0.763  0.008      -0.003     0.029
H27   1.685   -2.210  -0.297  0.008      -0.006     0.004
H28   0.070   -3.622  -1.522  -0.001     0.004      0.000
H29   -1.463  -2.605  -3.181  0.005      0.002      0.006
H30   -1.352  -0.171  -3.619  -0.012     0.006      -0.011
H31   0.267   1.233   -2.397  -0.004     0.013      -0.002

**CC#CCC#CBr**

Energy above the relaxed shape: 1.379 eV

atom  x (Å)   y (Å)   z (Å)   Fx (eV/Å)  Fy (eV/Å)  Fz (eV/Å)
C1    -0.650  0.582   2.580   6.346      -4.406     -1.381
C2    -0.305  0.533   1.131   -1.526     0.567      4.649
C3    -0.113  0.425   -0.019  -1.345     -0.005     -5.439
C4    -0.235  0.414   -1.535  6.960      1.767      1.683
C5    0.691   -0.664  -1.978  -1.524     1.482      0.238
C6    1.478   -1.457  -2.383  1.481      -2.343     -0.745
Br7   2.441   -2.945  -2.861  -0.386     0.887      0.210
H8    -0.671  -0.509  2.919   -0.148     1.326      -0.321
H9    -1.480  1.000   2.870   -4.445     2.604      1.007
H10   0.241   0.980   3.100   -0.695     0.123      -0.015
H11   0.430   1.409   -1.853  -2.157     -2.151     0.475
H12   -1.092  0.346   -2.093  -2.563     0.151      -0.362